Computed positions (Å), relaxed molecules. Atoms in the order of the SMILES, hydrogens last

atom,x (Å),y (Å),z (Å)
C1,1.148,-2.125,-1.369
C2,0.766,-1.639,-0.190
C3,-0.170,-0.485,-0.035
N4,0.486,0.594,0.678
C5,-0.238,1.767,0.875
C6,-1.542,1.921,0.653
F7,-2.138,3.089,0.984
H8,0.781,-1.699,-2.294
H9,1.829,-2.959,-1.441
H10,1.148,-2.072,0.727
H11,-0.540,-0.166,-1.019
H12,-1.038,-0.788,0.556
H13,1.418,0.770,0.336
H14,0.317,2.597,1.291
H15,-2.230,1.196,0.250

SMILES: C=CCN/C=C/F

---

atom,x (Å),y (Å),z (Å)
C1,-3.626,-0.682,0.750
S2,-2.681,0.836,0.562
C3,-1.030,0.167,0.549
Br4,-0.541,-0.618,2.303
C5,-0.044,1.261,0.176
C6,1.398,0.798,0.068
C7,1.649,-0.180,-1.059
C8,3.054,-0.710,-1.177
O9,0.773,-0.509,-1.830
H10,-3.426,-1.362,-0.075
H11,-4.676,-0.399,0.737
H12,-3.389,-1.157,1.699
H13,-0.971,-0.677,-0.131
H14,-0.118,2.066,0.907
H15,-0.369,1.653,-0.790
H16,2.052,1.659,-0.099
H17,1.737,0.343,1.002
H18,3.354,-1.184,-0.243
H19,3.743,0.116,-1.356
H20,3.114,-1.422,-1.994

SMILES: CS[C@H](Br)CCC(C)=O

---

atom,x (Å),y (Å),z (Å)
C1,-1.700,-2.387,0.290
C2,-1.179,-1.575,1.205
C3,0.273,-1.215,1.245
C4,0.897,-1.476,2.605
O5,0.525,-2.343,3.353
O6,0.510,0.160,0.992
C7,0.283,0.512,-0.361
C8,0.597,1.965,-0.476
C9,0.583,2.741,-1.557
N10,0.233,2.247,-2.873
O11,0.273,3.060,-3.786
O12,-0.078,1.068,-2.993
H13,-1.082,-2.837,-0.476
H14,-2.753,-2.631,0.284
H15,-1.801,-1.131,1.972
H16,0.822,-1.827,0.514
H17,1.733,-0.803,2.855
H18,0.920,-0.082,-1.023
H19,-0.752,0.314,-0.653
H20,0.875,2.447,0.453
H21,0.825,3.789,-1.567

SMILES: C=C[C@H](C=O)OC/C=C\[N+](=O)[O-]

---

atom,x (Å),y (Å),z (Å)
C1,-1.647,-1.262,1.706
C2,-1.207,-0.561,0.426
C3,-2.031,0.698,0.181
C4,0.263,-0.228,0.479
C5,1.285,-1.235,0.057
C6,1.020,-0.024,-0.810
C7,2.034,1.037,-0.888
C8,2.263,1.804,-1.946
F9,1.558,1.663,-3.085
H10,-1.528,-0.596,2.562
H11,-2.696,-1.553,1.652
H12,-1.050,-2.155,1.890
H13,-1.359,-1.245,-0.415
H14,-3.096,0.470,0.132
H15,-1.740,1.182,-0.752
H16,-1.879,1.412,0.992
H17,0.548,0.431,1.292
H18,2.227,-1.271,0.583
H19,0.928,-2.188,-0.307
H20,0.458,-0.197,-1.718
H21,2.649,1.227,-0.017
H22,3.000,2.589,-2.009

SMILES: CC(C)[C@H]1C[C@@H]1/C=C\F